Electron affinities of radicals (computed, isolated molecules, 298.15 K, machine-learned potential, ±2 kJ/mol)

radical	anion	electron affinity (kJ/mol)
[CH2]C(=O)OCCCCCC(C)(C)C	[CH2-]C(=O)OCCCCCC(C)(C)C	181
[CH2]S(=O)(=O)c1ccc(C(=O)O)o1	[CH2-]S(=O)(=O)c1ccc(C(=O)O)o1	270
COC(CC#N)=NC[O]	COC(CC#N)=NC[O-]	271
COC([CH]C#N)=NCO	COC([CH-]C#N)=NCO	271
[O]CC(CO)Oc1ccccc1	[O-]CC(CO)Oc1ccccc1	278
CS(=O)(=O)c1ccc(C([O])=O)o1	CS(=O)(=O)c1ccc(C(=O)[O-])o1	407